Calculated geometry (isolated molecules, Å, at the energy minimum)

CN(C)[C@@H]1O[C@@H]1C(=O)O, C5H9NO3:

18
CN(C)[C@@H]1O[C@@H]1C(=O)O C5H9NO3
C 1.030 -0.303 1.338
N 0.022 -0.589 0.320
C -0.804 -1.736 0.688
C -0.802 0.562 0.110
O -1.535 0.548 -1.088
C -0.477 1.515 -0.961
C 0.715 1.353 -1.872
O 1.177 2.307 -2.439
O 1.204 0.123 -2.001
H 1.663 -1.177 1.464
H 0.576 -0.057 2.306
H 1.648 0.532 1.015
H -0.168 -2.612 0.793
H -1.332 -1.568 1.635
H -1.532 -1.918 -0.098
H -1.358 0.919 0.979
H -0.807 2.541 -0.879
H 0.780 -0.442 -1.312

Rotational constants (GHz): 2.940, 1.194, 1.050

NN[C@@]1(F)C[C@@H](Cl)CC[C@]1(C=O)NO, C7H13ClFN3O2:

27
NN[C@@]1(F)C[C@@H](Cl)CC[C@]1(C=O)NO C7H13ClFN3O2
N 1.137 -2.520 -1.537
N 1.054 -1.719 -0.367
C 0.397 -0.489 -0.584
F 1.097 0.297 -1.554
C -1.006 -0.668 -1.134
C -1.717 0.665 -1.264
Cl -3.375 0.385 -1.884
C -1.776 1.394 0.063
C -0.361 1.621 0.592
C 0.464 0.328 0.720
C -0.081 -0.536 1.850
O 0.529 -0.778 2.863
N 1.885 0.567 0.980
O 2.015 1.428 2.117
H 1.971 -2.293 -2.066
H 1.192 -3.484 -1.245
H 1.947 -1.553 0.083
H -0.929 -1.172 -2.093
H -1.568 -1.319 -0.464
H -1.225 1.281 -2.013
H -2.372 0.806 0.763
H -2.281 2.351 -0.060
H -0.384 2.121 1.558
H 0.180 2.278 -0.094
H -1.105 -0.919 1.712
H 2.239 1.139 0.223
H 2.075 0.789 2.835

Rotational constants (GHz): 0.853, 0.454, 0.374

NN[C@@]1(F)C[C@H](Cl)CC[C@@]1(C=O)NO, C7H13ClFN3O2:

27
NN[C@@]1(F)C[C@H](Cl)CC[C@@]1(C=O)NO C7H13ClFN3O2
N 1.542 -0.361 2.467
N 0.400 -0.524 1.638
C 0.306 0.475 0.641
F 0.204 1.760 1.252
C 1.530 0.514 -0.253
C 1.646 -0.798 -1.008
Cl 3.080 -0.740 -2.082
C 0.402 -1.074 -1.833
C -0.855 -1.048 -0.964
C -0.977 0.253 -0.171
C -1.243 1.427 -1.130
O -1.998 1.308 -2.062
N -2.117 0.124 0.747
O -2.632 1.434 1.049
H 1.354 0.296 3.215
H 1.758 -1.259 2.873
H -0.475 -0.577 2.145
H 2.408 0.693 0.359
H 1.429 1.337 -0.963
H 1.836 -1.610 -0.309
H 0.329 -0.317 -2.616
H 0.491 -2.040 -2.328
H -1.735 -1.138 -1.602
H -0.847 -1.879 -0.259
H -0.737 2.379 -0.919
H -2.884 -0.286 0.223
H -2.214 1.647 1.888

Rotational constants (GHz): 0.866, 0.489, 0.378